# Electron affinities of radicals, calculated (gas phase, 298.15 K, machine-learned potential, ±0.6 kcal/mol)

radical: anion; electron affinity (kcal/mol)
CC(C)(C)[C](CC(F)(F)F)C(=O)NCCO: CC(C)(C)[C-](CC(F)(F)F)C(=O)NCCO; 53.8
CC(C)(C)C(CC(F)(F)F)C(=O)NCC[O]: CC(C)(C)C(CC(F)(F)F)C(=O)NCC[O-]; 62.3
CC(C)(C)C(CC(F)(F)F)C(=O)[N]CCO: CC(C)(C)C(CC(F)(F)F)C(=O)[N-]CCO; 78.4